Reaction enthalpies from bond strengths (computed, isolated molecules, 298.15 K, bond dissociation enthalpies in kcal/mol, ±0.8 kcal/mol)

NNc1cc(C(F)F)cnc1C(O)N=Nc1cccnn1 + ClCl -> Cl + NNc1cc(C(F)F)cnc1C(O)(Cl)N=Nc1cccnn1; broken H-C in NNc1cc(C(F)F)cnc1C(O)N=Nc1cccnn1 59.7, Cl-Cl in ClCl 57.8; formed H-Cl in Cl 103.0, C-Cl in NNc1cc(C(F)F)cnc1C(O)(Cl)N=Nc1cccnn1 45.2; ΔH 117.5 - 148.2 = -30.7 kcal/mol